**Calculated conformers (gas phase, atoms numbered as in the SMILES, hydrogens last, machine-learned potential, ±0.4 kJ/mol)**

FC(F)/C(=C/CCl)C1CC1

| conformer | shape | ΔE (kJ/mol) |
| --- | --- | --- |
| 1 | F1-C2-C4-C5 -117°; C4-C5-C6-Cl7 -111°; C2-C4-C8-C9 -67° | 0.0 |
| 2 | F1-C2-C4-C5 111°; C4-C5-C6-Cl7 -120°; C2-C4-C8-C9 129° | 3.2 |
| 3 | F1-C2-C4-C5 -107°; C4-C5-C6-Cl7 -111°; C2-C4-C8-C9 -63° | 3.7 |
| 4 | F1-C2-C4-C5 -121°; C4-C5-C6-Cl7 107°; C2-C4-C8-C9 -141° | 8.2 |
| 5 | F1-C2-C4-C5 1°; C4-C5-C6-Cl7 -105°; C2-C4-C8-C9 -147° | 12.7 |

FC(F)/C(=C\CCl)C1CC1

| conformer | shape | ΔE (kJ/mol) |
| --- | --- | --- |
| 1 | F1-C2-C4-C5 -125°; C4-C5-C6-Cl7 111°; C2-C4-C8-C9 -162° | 0.0 |
| 2 | F1-C2-C4-C5 52°; C4-C5-C6-Cl7 -118°; C2-C4-C8-C9 -151° | 3.1 |
| 3 | F1-C2-C4-C5 11°; C4-C5-C6-Cl7 129°; C2-C4-C8-C9 -77° | 3.4 |
| 4 | F1-C2-C4-C5 125°; C4-C5-C6-Cl7 -117°; C2-C4-C8-C9 -150° | 6.5 |

C=C[C@H]([SiH3])C[C@H](C=C)S(C)(=O)=O

| conformer | shape | ΔE (kJ/mol) |
| --- | --- | --- |
| 1 | C1-C2-C3-Si4 -108°; C2-C3-C5-C6 -63°; C3-C5-C6-C7 -73°; C5-C6-C7-C8 -10°; C5-C6-S9-C10 65° | 0.0 |
| 2 | C1-C2-C3-Si4 -108°; C2-C3-C5-C6 -61°; C3-C5-C6-C7 -64°; C5-C6-C7-C8 -56°; C5-C6-S9-C10 179° | 3.1 |
| 3 | C1-C2-C3-Si4 -105°; C2-C3-C5-C6 179°; C3-C5-C6-C7 -175°; C5-C6-C7-C8 121°; C5-C6-S9-C10 174° | 4.2 |
| 4 | C1-C2-C3-Si4 -102°; C2-C3-C5-C6 -70°; C3-C5-C6-C7 63°; C5-C6-C7-C8 115°; C5-C6-S9-C10 -163° | 4.5 |
| 5 | C1-C2-C3-Si4 -112°; C2-C3-C5-C6 -68°; C3-C5-C6-C7 -73°; C5-C6-C7-C8 -14°; C5-C6-S9-C10 -69° | 7.1 |